Enthalpies of isomers of C7H14O2S (calculated, gas phase, 298.15 K, from a machine-learned potential, ±0.8 kJ/mol)

isomer	ΔH relative to the lowest isomer listed (kJ/mol)
CC(C)[C@H](O)/C=C/[S@](C)=O	1
CC(C)[C@H](O)/C=C/[S@@](C)=O	1
CC(C)[C@H](O)/C=C\[S@](C)=O	0
CC(C)[C@H](O)/C=C\[S@@](C)=O	0